**Reaction thermochemistry, calculated (isolated molecules, 298.15 K, ±0.7 kcal/mol)**

| reaction | type | ΔH (kcal/mol) |
| --- | --- | --- |
| CC(C)(C)c1cccc(CC(Cl)C(F)(F)F)c1 + Cl = CC(C)(C)c1cccc(CCC(F)(F)F)c1 + ClCl | reverse of the chlorination of a saturated carbon | 25.5 |
| CCCc1cccc(C(C)(C)C)c1 + FC(F)F = CC(C)(C)c1cccc(CCC(F)(F)F)c1 + C | reverse of the exchange of groups with methane | -10.1 |
| CC(C)(C)c1cc(CCC(F)(F)F)ccc1[N+](=O)[O-] + O = CC(C)(C)c1cccc(CCC(F)(F)F)c1 + O[N+](=O)[O-] | reverse of the nitration of the aromatic ring with nitric acid | 23.5 |
| CC(C)(C)c1ccc(Cl)c(CCC(F)(F)F)c1 + Cl = CC(C)(C)c1cccc(CCC(F)(F)F)c1 + ClCl | reverse of the chlorination of the aromatic ring | 30.1 |
| NC(=O)C1(Br)CCCC1 = NC(=O)C1=CCCC1 + Br | reverse of the addition of hydrogen bromide to the C=C bond | 14.9 |
| NC(=O)C1(Br)CCCC1Br = NC(=O)C1=CCCC1 + BrBr | reverse of the addition of bromine to the C=C bond | 26.0 |
| NC(=O)C1=CCCC1Cl + Cl = NC(=O)C1=CCCC1 + ClCl | reverse of the chlorination of a saturated carbon | 32.0 |
| NC(=O)C1CCCC1Br = NC(=O)C1=CCCC1 + Br | reverse of the addition of hydrogen bromide to the C=C bond | 14.9 |
| ClCOCC1=CC1c1ccco1 + Cl = COCC1=CC1c1ccco1 + ClCl | reverse of the chlorination of a saturated carbon | 32.8 |
| COCC1CC1c1ccco1 = COCC1=CC1c1ccco1 + [H][H] | reverse of the hydrogenation of the C=C bond | 52.5 |
| COCC1(O)CC1c1ccco1 = COCC1=CC1c1ccco1 + O | reverse of the addition of water to the C=C bond | 35.4 |
| COCC1=CC1c1cc([N+](=O)[O-])co1 + O = COCC1=CC1c1ccco1 + O[N+](=O)[O-] | reverse of the nitration of the aromatic ring with nitric acid | 27.8 |
| CCc1cccc(C2CC=CCC2CC(N)=O)c1 = CCc1cccc(C=CCC(N)=O)c1 + C=CC=C | reverse of the Diels-Alder reaction with 1,3-butadiene | 39.7 |
| CCc1cccc(C=CCC(=O)O)c1 + N = CCc1cccc(C=CCC(N)=O)c1 + O | reverse of the hydrolysis of the C(=O)-N bond | -1.6 |
| NC(=O)CC=Cc1cccc(CCCl)c1 + Cl = CCc1cccc(C=CCC(N)=O)c1 + ClCl | reverse of the chlorination of a saturated carbon | 27.8 |
| CCc1cccc(C(Cl)CCC(N)=O)c1 = CCc1cccc(C=CCC(N)=O)c1 + Cl | reverse of the addition of hydrogen chloride to the C=C bond | 13.5 |
| N#CC(O)C(Cl)c1ccncc1 + Cl = N#CC(O)Cc1ccncc1 + ClCl | reverse of the chlorination of a saturated carbon | 27.0 |
| N#CC(O)Cc1ccncc1[N+](=O)[O-] + O = N#CC(O)Cc1ccncc1 + O[N+](=O)[O-] | reverse of the nitration of the aromatic ring with nitric acid | 26.1 |
| N#CC(O)Cc1ccnc([N+](=O)[O-])c1 + O = N#CC(O)Cc1ccncc1 + O[N+](=O)[O-] | reverse of the nitration of the aromatic ring with nitric acid | 27.6 |
| N#CC(=O)Cc1ccncc1 + [H][H] = N#CC(O)Cc1ccncc1 | reverse of the loss of hydrogen from the alcohol | -21.1 |
| NCc1cc2c(C(N)=O)cccc2cc1Cl + Cl = NCc1ccc2cccc(C(N)=O)c2c1 + ClCl | reverse of the chlorination of the aromatic ring | 29.6 |
| NC(=O)c1cccc2ccc(C(N)Cl)cc12 + Cl = NCc1ccc2cccc(C(N)=O)c2c1 + ClCl | reverse of the chlorination of a saturated carbon | 34.3 |
| Cc1cccc2ccc(CN)cc12 + NC=O = NCc1ccc2cccc(C(N)=O)c2c1 + C | reverse of the exchange of groups with methane | -6.7 |
| NCc1cc([N+](=O)[O-])c2cccc(C(N)=O)c2c1 + O = NCc1ccc2cccc(C(N)=O)c2c1 + O[N+](=O)[O-] | reverse of the nitration of the aromatic ring with nitric acid | 26.9 |
| C#CC(O)C(=O)OCC1(Cl)CC1 + Cl = C#CC(O)C(=O)OCC1CC1 + ClCl | reverse of the chlorination of a saturated carbon | 28.7 |
| C#CC(=O)C(=O)OCC1CC1 + [H][H] = C#CC(O)C(=O)OCC1CC1 | reverse of the loss of hydrogen from the alcohol | -22.8 |
| C#CCO + CC(=O)OCC1CC1 = C#CC(O)C(=O)OCC1CC1 + C | reverse of the exchange of groups with methane | -2.9 |
| C#CC(O)C(=O)O + OCC1CC1 = C#CC(O)C(=O)OCC1CC1 + O | reverse of the hydrolysis of the C(=O)-O bond | -5.2 |
| CC + CCCCCCCN = CCCCCCCCN + C | reverse of the exchange of groups with methane | -2.0 |
| CCC(Cl)CCCCCN + Cl = CCCCCCCCN + ClCl | reverse of the chlorination of a saturated carbon | 32.3 |
| CCCC + CCCCCN = CCCCCCCCN + C | reverse of the exchange of groups with methane | -2.1 |
| CCCCCC(Cl)CCN + Cl = CCCCCCCCN + ClCl | reverse of the chlorination of a saturated carbon | 32.5 |
| C#CCC=NC(Cl)C1CC1 + Cl = C#CCC=NCC1CC1 + ClCl | reverse of the chlorination of a saturated carbon | 32.8 |
| C#CCC=NCC1CC1Cl + Cl = C#CCC=NCC1CC1 + ClCl | reverse of the chlorination of a saturated carbon | 28.2 |
| C#CCC=NC + CC1CC1 = C#CCC=NCC1CC1 + C | reverse of the exchange of groups with methane | -4.4 |
| C#CC + CC=NCC1CC1 = C#CCC=NCC1CC1 + C | reverse of the exchange of groups with methane | -0.5 |
| COC1(O)C([SiH3])CCC1C(F)(F)F = O=C1C([SiH3])CCC1C(F)(F)F + CO | reverse of the addition of methanol to the carbonyl group | 7.1 |
| N#CC1(O)C([SiH3])CCC1C(F)(F)F = O=C1C([SiH3])CCC1C(F)(F)F + C#N | reverse of the addition of hydrogen cyanide to the carbonyl group | 7.6 |
| O=C1C(C(F)(F)F)CCC1([SiH3])Cl + Cl = O=C1C([SiH3])CCC1C(F)(F)F + ClCl | reverse of the chlorination of a saturated carbon | 26.1 |
| ON=C1C([SiH3])CCC1C(F)(F)F + O = O=C1C([SiH3])CCC1C(F)(F)F + NO | reverse of the oxime formation | 10.6 |
| CS(=O)(=O)c1nnnc(O)c1Cl + Cl = CS(=O)(=O)c1cc(O)nnn1 + ClCl | reverse of the chlorination of the aromatic ring | 22.8 |
| CS(=O)(=O)c1nnnc(O)c1[N+](=O)[O-] + O = CS(=O)(=O)c1cc(O)nnn1 + O[N+](=O)[O-] | reverse of the nitration of the aromatic ring with nitric acid | 14.1 |
| O=S(=O)(CCl)c1cc(O)nnn1 + Cl = CS(=O)(=O)c1cc(O)nnn1 + ClCl | reverse of the chlorination of a saturated carbon | 22.4 |
| CC(C)(C)C1CC=CC1 + Cl = CC(C)(C)C1CCC(Cl)C1 | reverse of the loss of hydrogen chloride | -14.7 |
| CC(C)(C)C1CCC(O)C1 + Cl = CC(C)(C)C1CCC(Cl)C1 + O | reverse of the exchange of chlorine for hydroxyl | -5.9 |
| CC(C)(C)C1C=CCC1 + Cl = CC(C)(C)C1CCC(Cl)C1 | reverse of the loss of hydrogen chloride | -14.4 |
| CC(C)(CCl)C1CCC(Cl)C1 + Cl = CC(C)(C)C1CCC(Cl)C1 + ClCl | reverse of the chlorination of a saturated carbon | 28.4 |